**Computed tautomeric equilibria (isolated molecules, 298.15 K, from a machine-learned potential, ±0.015 eV)**

tautomer A,tautomer B,ΔH (A to B) (eV),ΔG (A to B) (eV),B at equilibrium (%)
C[N+](C)([O-])CCC=O,C[N+](C)([O-])CC=CO,-0.140,-0.117,99
NC(=O)C1CCOC1,NC(O)=C1CCOC1,1.058,1.037,<1
NC(=O)C1CCOC1,N=C(O)C1CCOC1,0.551,0.583,<1
Nc1cc(Br)ccn1,N=c1cc(Br)cc[nH]1,0.595,0.594,<1
Nc1n[nH]c(O)n1,N=c1[nH]nc(O)[nH]1,0.608,0.607,<1
Nc1n[nH]c(O)n1,N=c1[nH][nH]c(=O)[nH]1,0.207,0.219,<1
Nc1n[nH]c(O)n1,Nc1nc(=O)[nH][nH]1,0.128,0.141,<1
Nc1n[nH]c(O)n1,Nc1n[nH]c(=O)[nH]1,-0.225,-0.242,>99
O=CC1C=CCC1,OC=C1C=CCC1,0.125,0.126,<1
Oc1cccnc1F,O=C1CC=CN=C1F,0.957,0.916,<1